Conformers, computed (gas phase, atoms numbered as in the SMILES, hydrogens last, from a machine-learned potential, ±0.4 kJ/mol)

N#Cc1ccc(CC(=O)C(=O)CCl)cc1:

conformer,shape,relative energy (kJ/mol)
1,C5-C6-C7-C8 -77°; C6-C7-C8-O9 109°; C7-C8-C10-O11 -31°; C8-C10-C12-Cl13 -71°,0.0
2,C5-C6-C7-C8 -97°; C6-C7-C8-O9 -99°; C7-C8-C10-O11 11°; C8-C10-C12-Cl13 179°,1.8
3,C5-C6-C7-C8 -95°; C6-C7-C8-O9 -97°; C7-C8-C10-O11 11°; C8-C10-C12-Cl13 -178°,1.9
4,C5-C6-C7-C8 -101°; C6-C7-C8-O9 -87°; C7-C8-C10-O11 -11°; C8-C10-C12-Cl13 -75°,3.5

COC1CCN(NC(C)=O)CC1:

conformer,shape,relative energy (kJ/mol)
1,C1-O2-C3-C4 73°; C5-N6-N7-C8 -121°; N6-N7-C8-C9 3°; O2 on C3 axial; N7 on N6 equatorial,0.0
2,C1-O2-C3-C4 170°; C5-N6-N7-C8 -64°; N6-N7-C8-C9 -179°; O2 on C3 equatorial; N7 on N6 equatorial,2.7
3,C1-O2-C3-C4 73°; C5-N6-N7-C8 -83°; N6-N7-C8-C9 173°; O2 on C3 axial; N7 on N6 equatorial,9.2
4,C1-O2-C3-C4 73°; C5-N6-N7-C8 127°; N6-N7-C8-C9 -7°; O2 on C3 axial; N7 on N6 axial,9.2
5,C1-O2-C3-C4 63°; C5-N6-N7-C8 -118°; N6-N7-C8-C9 0°; O2 on C3 equatorial; N7 on N6 equatorial,10.6

NC(=O)[C@H]1CO[C@H](S(N)(=O)=O)[C@H]2CCCN[C@H]21:

conformer,shape,relative energy (kJ/mol)
1,H18-N1-C2-O3 -179°; N1-C2-C4-C5 118°; O6-C7-S8-N9 51°; C7-S8-N9-H24 138°; C2 on C4 equatorial; S8 on C7 equatorial; C13 on C12 equatorial; N16 on C17 axial; C7 on C12 axial; C4 on C17 equatorial; hydrogen bond N16-H···O3 2.12 Å,0.0
2,H18-N1-C2-O3 2°; N1-C2-C4-C5 115°; O6-C7-S8-N9 -64°; C7-S8-N9-H24 102°; C2 on C4 equatorial; S8 on C7 equatorial; C13 on C12 equatorial; N16 on C17 axial; C7 on C12 axial; C4 on C17 equatorial; hydrogen bond N16-H···O3 2.09 Å,6.6
3,H18-N1-C2-O3 -172°; N1-C2-C4-C5 64°; O6-C7-S8-N9 -67°; C7-S8-N9-H24 105°; C2 on C4 equatorial; S8 on C7 equatorial; C13 on C12 equatorial; N16 on C17 axial; C7 on C12 axial; C4 on C17 equatorial; hydrogen bond N16-H···O3 2.09 Å,6.7
4,H18-N1-C2-O3 -6°; N1-C2-C4-C5 -106°; O6-C7-S8-N9 57°; C7-S8-N9-H24 -107°; hydrogen bond N1-H···N16 2.02 Å; hydrogen bond N16-H···O6 2.29 Å,7.3
5,H18-N1-C2-O3 -170°; N1-C2-C4-C5 -104°; O6-C7-S8-N9 -72°; C7-S8-N9-H24 -118°; hydrogen bond N1-H···N16 2.02 Å; hydrogen bond N16-H···O6 2.27 Å,13.2

NC(=O)[C@H]1CO[C@H](S(N)(=O)=O)[C@@H]2CCCN[C@@H]21:

conformer,shape,relative energy (kJ/mol)
1,H18-N1-C2-O3 -4°; N1-C2-C4-C5 -163°; O6-C7-S8-N9 67°; C7-S8-N9-H24 124°; C2 on C4 equatorial; S8 on C7 equatorial; C13 on C12 axial; N16 on C17 equatorial; C7 on C12 equatorial; C4 on C17 axial; hydrogen bond N1-H···N16 1.96 Å,0.0
2,H18-N1-C2-O3 -5°; N1-C2-C4-C5 -163°; O6-C7-S8-N9 -45°; C7-S8-N9-H24 97°; C2 on C4 equatorial; S8 on C7 equatorial; C13 on C12 axial; N16 on C17 equatorial; C7 on C12 equatorial; C4 on C17 axial; hydrogen bond N1-H···N16 1.95 Å,5.1
3,H18-N1-C2-O3 -6°; N1-C2-C4-C5 -165°; O6-C7-S8-N9 -178°; C7-S8-N9-H24 -116°; C2 on C4 equatorial; S8 on C7 equatorial; C13 on C12 axial; N16 on C17 equatorial; C7 on C12 equatorial; C4 on C17 axial; hydrogen bond N1-H···N16 1.96 Å,12.9
4,H18-N1-C2-O3 -3°; N1-C2-C4-C5 -171°; O6-C7-S8-N9 -56°; C7-S8-N9-H24 -123°; hydrogen bond N1-H···N16 2.09 Å,23.6
5,H18-N1-C2-O3 -175°; N1-C2-C4-C5 -171°; O6-C7-S8-N9 176°; C7-S8-N9-H24 -116°; hydrogen bond N1-H···N16 2.07 Å,27.6

CC/C=N/C(=O)C[N+](=O)[O-]:

conformer,shape,relative energy (kJ/mol)
1,C1-C2-C3-N4 1°; C3-N4-C5-O6 -61°; N4-C5-C7-N8 -37°; C5-C7-N8-O9 -59°,0.0
2,C1-C2-C3-N4 -122°; C3-N4-C5-O6 -67°; N4-C5-C7-N8 -42°; C5-C7-N8-O9 -53°,3.0
3,C1-C2-C3-N4 0°; C3-N4-C5-O6 -42°; N4-C5-C7-N8 -175°; C5-C7-N8-O9 -95°,3.0
4,C1-C2-C3-N4 -121°; C3-N4-C5-O6 42°; N4-C5-C7-N8 176°; C5-C7-N8-O9 95°,5.5

CC/C=N\C(=O)C[N+](=O)[O-]:

conformer,shape,relative energy (kJ/mol)
1,C1-C2-C3-N4 128°; C3-N4-C5-O6 73°; N4-C5-C7-N8 43°; C5-C7-N8-O9 54°,0.0
2,C1-C2-C3-N4 109°; C3-N4-C5-O6 -73°; N4-C5-C7-N8 -40°; C5-C7-N8-O9 125°,1.1
3,C1-C2-C3-N4 108°; C3-N4-C5-O6 -68°; N4-C5-C7-N8 -172°; C5-C7-N8-O9 80°,5.9
4,C1-C2-C3-N4 120°; C3-N4-C5-O6 72°; N4-C5-C7-N8 149°; C5-C7-N8-O9 -67°,8.0